# Conformers, calculated (isolated molecules, atoms numbered as in the SMILES, hydrogens last, machine-learned potential, ±0.4 kJ/mol)

## CC(C)(C)O/N=C\[C@H]1CCCNC1

conformer	shape	relative energy (kJ/mol)
1	C1-C2-O5-N6 -61°; C2-O5-N6-C7 178°; N6-C7-C8-C9 78°; C7 on C8 axial	0.0
2	C1-C2-O5-N6 61°; C2-O5-N6-C7 -179°; N6-C7-C8-C9 160°; C7 on C8 equatorial	1.1
3	C1-C2-O5-N6 61°; C2-O5-N6-C7 -179°; N6-C7-C8-C9 159°; C7 on C8 equatorial	2.2
4	C1-C2-O5-N6 -62°; C2-O5-N6-C7 180°; N6-C7-C8-C9 -62°; C7 on C8 equatorial	8.5

## CC(C)(C)O/N=C/c1ccccn1

conformer	shape	relative energy (kJ/mol)
1	C1-C2-O5-N6 -180°; C2-O5-N6-C7 180°; N6-C7-C8-C9 0°	0.0
2	C1-C2-O5-N6 -62°; C2-O5-N6-C7 -180°; N6-C7-C8-C9 -180°	14.0

## CC(C)(C)O/N=C/c1ccns1

conformer	shape	relative energy (kJ/mol)
1	C1-C2-O5-N6 180°; C2-O5-N6-C7 180°; N6-C7-C8-C9 -180°	0.0
2	C1-C2-O5-N6 -180°; C2-O5-N6-C7 180°; N6-C7-C8-C9 0°	5.0

## CC(C)(C)O/N=C\c1ccns1

conformer	shape	relative energy (kJ/mol)
1	C1-C2-O5-N6 -180°; C2-O5-N6-C7 -180°; N6-C7-C8-C9 -180°	0.0
2	C1-C2-O5-N6 -61°; C2-O5-N6-C7 179°; N6-C7-C8-C9 0°	11.8

## CC(C)(C)ON[C@H]1CCN[C@@H]1C(F)F

conformer	shape	relative energy (kJ/mol)
1	C1-C2-O5-N6 180°; C2-O5-N6-C7 -126°; O5-N6-C7-C8 -173°; N10-C11-C12-F13 -59°	0.0
2	C1-C2-O5-N6 60°; C2-O5-N6-C7 149°; O5-N6-C7-C8 172°; N10-C11-C12-F13 -68°	0.8
3	C1-C2-O5-N6 60°; C2-O5-N6-C7 141°; O5-N6-C7-C8 -69°; N10-C11-C12-F13 -172°	3.6
4	C1-C2-O5-N6 -178°; C2-O5-N6-C7 -147°; O5-N6-C7-C8 73°; N10-C11-C12-F13 67°	5.2

## CC(C)(C)ON[C@H]1CSCC[C@@H]2CCCN[C@@]21C#N

conformer	shape	relative energy (kJ/mol)
1	C1-C2-O5-N6 180°; C2-O5-N6-C7 -122°; O5-N6-C7-C8 169°; C11 on C12 equatorial; C18 on C17 equatorial; C7 on C17 axial; hydrogen bond N16-H···O5 2.09 Å	0.0
2	C1-C2-O5-N6 -179°; C2-O5-N6-C7 -146°; O5-N6-C7-C8 65°; C11 on C12 equatorial; C18 on C17 equatorial; C7 on C17 axial	10.0
3	C1-C2-O5-N6 61°; C2-O5-N6-C7 126°; O5-N6-C7-C8 62°; C11 on C12 axial; C18 on C17 axial; C7 on C17 equatorial	10.4
4	C1-C2-O5-N6 -57°; C2-O5-N6-C7 156°; O5-N6-C7-C8 146°; C11 on C12 axial; C18 on C17 axial; C7 on C17 equatorial	15.8
5	C1-C2-O5-N6 179°; C2-O5-N6-C7 147°; O5-N6-C7-C8 -64°; C11 on C12 equatorial; C18 on C17 equatorial; C7 on C17 axial; hydrogen bond N6-H···N16 2.16 Å	19.0